**Bond dissociation enthalpy by substituent (computed, gas phase, 298.15 K, ±2 kJ/mol)**

substituent: molecule | product | bond dissociation enthalpy (kJ/mol)
- vinyl: C=CCCc1cccc(C(C)(C)C)c1 | C=C[CH]Cc1cccc(C(C)(C)C)c1 + [H] | 356.0
- ethynyl: C#CCCc1cccc(C(C)(C)C)c1 | C#C[CH]Cc1cccc(C(C)(C)C)c1 + [H] | 373.8
- phenyl: CC(C)(C)c1cccc(CCc2ccccc2)c1 | CC(C)(C)c1cccc(C[CH]c2ccccc2)c1 + [H] | 375.1
- formyl: CC(C)(C)c1cccc(CCC=O)c1 | CC(C)(C)c1cccc(C[CH]C=O)c1 + [H] | 378.4
- acetyl: CC(=O)CCc1cccc(C(C)(C)C)c1 | CC(=O)[CH]Cc1cccc(C(C)(C)C)c1 + [H] | 384.7
- dimethylamino: CN(C)CCc1cccc(C(C)(C)C)c1 | CN(C)[CH]Cc1cccc(C(C)(C)C)c1 + [H] | 384.8
- amino: CC(C)(C)c1cccc(CCN)c1 | CC(C)(C)c1cccc(C[CH]N)c1 + [H] | 385.5
- cyano: CC(C)(C)c1cccc(CCC#N)c1 | CC(C)(C)c1cccc(C[CH]C#N)c1 + [H] | 391.7
- acetamido: CC(=O)NCCc1cccc(C(C)(C)C)c1 | CC(=O)N[CH]Cc1cccc(C(C)(C)C)c1 + [H] | 392.6
- methylthio: CSCCc1cccc(C(C)(C)C)c1 | CS[CH]Cc1cccc(C(C)(C)C)c1 + [H] | 393.2
- mercapto: CC(C)(C)c1cccc(CCS)c1 | CC(C)(C)c1cccc(C[CH]S)c1 + [H] | 393.5
- carboxy: CC(C)(C)c1cccc(CCC(=O)O)c1 | CC(C)(C)c1cccc(C[CH]C(=O)O)c1 + [H] | 394.1
- methoxycarbonyl: COC(=O)CCc1cccc(C(C)(C)C)c1 | COC(=O)[CH]Cc1cccc(C(C)(C)C)c1 + [H] | 395.6
- carbamoyl: CC(C)(C)c1cccc(CCC(N)=O)c1 | CC(C)(C)c1cccc(C[CH]C(N)=O)c1 + [H] | 396.4
- methoxy: COCCc1cccc(C(C)(C)C)c1 | CO[CH]Cc1cccc(C(C)(C)C)c1 + [H] | 398.0
- hydroxy: CC(C)(C)c1cccc(CCO)c1 | CC(C)(C)c1cccc(C[CH]O)c1 + [H] | 399.2
- nitro: CC(C)(C)c1cccc(CC[N+](=O)[O-])c1 | CC(C)(C)c1cccc(C[CH][N+](=O)[O-])c1 + [H] | 405.6
- cyclopropyl: CC(C)(C)c1cccc(CCC2CC2)c1 | CC(C)(C)c1cccc(C[CH]C2CC2)c1 + [H] | 407.0
- chloro: CC(C)(C)c1cccc(CCCl)c1 | CC(C)(C)c1cccc(C[CH]Cl)c1 + [H] | 410.6
- acetoxy: CC(=O)OCCc1cccc(C(C)(C)C)c1 | CC(=O)O[CH]Cc1cccc(C(C)(C)C)c1 + [H] | 413.5
- methyl: CCCc1cccc(C(C)(C)C)c1 | C[CH]Cc1cccc(C(C)(C)C)c1 + [H] | 414.0
- ethyl: CCCCc1cccc(C(C)(C)C)c1 | CC[CH]Cc1cccc(C(C)(C)C)c1 + [H] | 414.8
- bromo: CC(C)(C)c1cccc(CCBr)c1 | CC(C)(C)c1cccc(C[CH]Br)c1 + [H] | 415.3
- isopropyl: CC(C)CCc1cccc(C(C)(C)C)c1 | CC(C)[CH]Cc1cccc(C(C)(C)C)c1 + [H] | 415.5
- tert-butyl: CC(C)(C)CCc1cccc(C(C)(C)C)c1 | CC(C)(C)[CH]Cc1cccc(C(C)(C)C)c1 + [H] | 415.7
- hydroxymethyl: CC(C)(C)c1cccc(CCCO)c1 | CC(C)(C)c1cccc(C[CH]CO)c1 + [H] | 416.5
- aminomethyl: CC(C)(C)c1cccc(CCCN)c1 | CC(C)(C)c1cccc(C[CH]CN)c1 + [H] | 416.7
- fluoro: CC(C)(C)c1cccc(CCF)c1 | CC(C)(C)c1cccc(C[CH]F)c1 + [H] | 418.3
- methylsulfonyl: CC(C)(C)c1cccc(CCS(C)(=O)=O)c1 | CC(C)(C)c1cccc(C[CH]S(C)(=O)=O)c1 + [H] | 419.5
- H: CCc1cccc(C(C)(C)C)c1 | [CH2]Cc1cccc(C(C)(C)C)c1 + [H] | 425.3
- trifluoromethyl: CC(C)(C)c1cccc(CCC(F)(F)F)c1 | CC(C)(C)c1cccc(C[CH]C(F)(F)F)c1 + [H] | 429.4

- bromo: OCCCBr | OC[CH]CBr + [H] | 403.6
- methylsulfinyl: CS(=O)CCCO | CS(=O)C[CH]CO + [H] | 403.9
- mercapto: OCCCS | OC[CH]CS + [H] | 407.9
- 2-hydroxyethyl: OCCCCCO | OC[CH]CCCO + [H] | 410.3
- 2-oxopropyl: CC(=O)CCCCO | CC(=O)CC[CH]CO + [H] | 413.4
- isopropyl: CC(C)CCCO | CC(C)C[CH]CO + [H] | 413.5
- H: CCCO | C[CH]CO + [H] | 414.1
- phosphonooxy: O=P(O)(O)OCCCO | O=P(O)(O)OC[CH]CO + [H] | 414.2
- methoxycarbonyl: COC(=O)CCCO | COC(=O)C[CH]CO + [H] | 415.2
- allyl: C=CCCCCO | C=CCC[CH]CO + [H] | 415.9
- chloro: OCCCCl | OC[CH]CCl + [H] | 416.7
- chloromethyl: OCCCCCl | OC[CH]CCCl + [H] | 417.5
- 4-fluorophenyl: OCCCc1ccc(F)cc1 | OC[CH]Cc1ccc(F)cc1 + [H] | 417.6
- 4-cyanophenyl: N#Cc1ccc(CCCO)cc1 | N#Cc1ccc(C[CH]CO)cc1 + [H] | 418.0
- dimethylamino: CN(C)CCCO | CN(C)C[CH]CO + [H] | 418.0
- 2-furyl: OCCCc1ccco1 | OC[CH]Cc1ccco1 + [H] | 418.9
- 4-pyridyl: OCCCc1ccncc1 | OC[CH]Cc1ccncc1 + [H] | 419.6
- diazomethyl: [N-]=[N+]=CCCCO | [N-]=[N+]=CC[CH]CO + [H] | 419.8
- fluoro: OCCCF | OC[CH]CF + [H] | 422.2
- hydroxy: OCCCO | OC[CH]CO + [H] | 422.4
- trifluoromethoxy: OCCCOC(F)(F)F | OC[CH]COC(F)(F)F + [H] | 425.3
- cyano: N#CCCCO | N#CC[CH]CO + [H] | 425.4